**Reaction thermochemistry (calculated, isolated molecules, 298.15 K, machine-learned potential, ±0.8 kcal/mol)**

reaction: type, heat of reaction (kcal/mol)
CSCCC(Br)c1ccc(F)cc1 + chlorine (ClCl) ⇌ CSCCC(Br)c1ccc(F)c(Cl)c1 + hydrogen chloride (Cl): chlorination of the aromatic ring, -26.6
CSCCC(Br)c1ccc(F)cc1 + nitric acid (O[N+](=O)[O-]) ⇌ CSCCC(Br)c1ccc(F)c([N+](=O)[O-])c1 + water (O): nitration of the aromatic ring with nitric acid, -22.7
CSCCC(Br)c1ccc(F)cc1 + methane (C) ⇌ CCC(Br)c1ccc(F)cc1 + dimethyl sulfide (CSC): exchange of groups with methane, 4.0
CSCCC(Br)c1ccc(F)cc1 + hydrogen chloride (Cl) ⇌ CSCCC(Cl)c1ccc(F)cc1 + hydrogen bromide (Br): exchange of bromine for chlorine, 2.3